# Enthalpies of isomers, calculated (isolated molecules, 298.15 K)

## C7H10O3S3 (±2 kJ/mol)

isomer	enthalpy above the lowest of these (kJ/mol)
CS(=O)(=O)CSSCc1ccco1	89
COC(=O)S[C@H]1SCS[C@@H]1C(C)=O	0

## C10H13FN3O2P (±1.1 kJ/mol)

isomer	enthalpy above the lowest of these (kJ/mol)
CP(C)ON[C@H]1c2[nH]ccc2O[C@@H](F)[C@H]1C#N	15
CP(C)ON[C@H]1c2[nH]ccc2O[C@H](F)[C@H]1C#N	7
CP(C)ON[C@H]1c2[nH]ccc2O[C@@H](F)[C@@H]1C#N	5
CP(C)ON[C@H]1c2[nH]ccc2O[C@H](F)[C@@H]1C#N	0